# Tautomeric equilibria (calculated, isolated molecules, 298.15 K, ±0.016 eV)

tautomer A: tautomer B | ΔH (A to B) (eV) | ΔG (A to B) (eV)
CC1NC1CC(=O)O: CC1NC1C=C(O)O | 0.762 | 0.762